Heats of reaction, computed (gas phase, 298.15 K, ±1.1 kcal/mol):

reaction                                                                                                                 type                                                            reaction enthalpy (kcal/mol)
toluene (Cc1ccccc1) + O=CNc1cscc1OC(F)(F)F ⇌ O=C(Nc1cscc1OC(F)(F)F)c1ccccc1 + methane (C)                                reverse of the exchange of groups with methane                  -9.1
O=C(Nc1csc([N+](=O)[O-])c1OC(F)(F)F)c1ccccc1 + water (O) ⇌ O=C(Nc1cscc1OC(F)(F)F)c1ccccc1 + nitric acid (O[N+](=O)[O-])  reverse of the nitration of the aromatic ring with nitric acid  21.2